Reaction enthalpies from bond strengths, calculated (isolated molecules, 298.15 K, bond dissociation enthalpies in kcal/mol, machine-learned potential, ±0.5 kcal/mol)

CCNC(C)=O + OO → CC(=O)NCO + CO; broken C-C in CCNC(C)=O 83.6, O-O in OO 50.1; formed C-O in CC(=O)NCO 93.0, C-O in CO 91.8; ΔH 133.7 - 184.8 = -51.1 kcal/mol

CCO + O → OCCO + [H][H]; broken C-H in CCO 101.9, O-H in O 118.6; formed C-O in OCCO 95.7, H-H in [H][H] 104.1; ΔH 220.5 - 199.8 = 20.7 kcal/mol

CCOc1ccccc1 + F → CF + COc1ccccc1; broken C-C in CCOc1ccccc1 88.7, F-H in F 136.3; formed C-F in CF 110.3, C-H in COc1ccccc1 97.5; ΔH 225.0 - 207.8 = 17.2 kcal/mol

CCc1ccc(F)cc1 + F → FCCc1ccc(F)cc1 + [H][H]; broken C-H in CCc1ccc(F)cc1 101.7, F-H in F 136.3; formed C-F in FCCc1ccc(F)cc1 113.3, H-H in [H][H] 104.1; ΔH 238.0 - 217.4 = 20.6 kcal/mol

CCc1ccc(N)cc1 + ClCl → Nc1ccc(CCl)cc1 + CCl; broken C-C in CCc1ccc(N)cc1 76.3, Cl-Cl in ClCl 57.8; formed C-Cl in Nc1ccc(CCl)cc1 71.4, C-Cl in CCl 83.6; ΔH 134.1 - 155.0 = -20.9 kcal/mol

CCc1ccccc1 + OO → CCc1ccccc1O + O; broken C-H in CCc1ccccc1 112.5, O-O in OO 50.1; formed C-O in CCc1ccccc1O 111.5, H-O in O 118.6; ΔH 162.6 - 230.1 = -67.5 kcal/mol

CCc1ccco1 + OO → OCCc1ccco1 + O; broken C-H in CCc1ccco1 102.2, O-O in OO 50.1; formed C-O in OCCc1ccco1 96.0, H-O in O 118.6; ΔH 152.3 - 214.6 = -62.3 kcal/mol

CCc1ccncc1 + CCl → CCc1ccncc1C + Cl; broken C-H in CCc1ccncc1 113.0, C-Cl in CCl 83.6; formed C-C in CCc1ccncc1C 103.5, H-Cl in Cl 103.0; ΔH 196.6 - 206.5 = -9.9 kcal/mol